Bond dissociation enthalpy by substituent, computed (isolated molecules, 298.15 K, from a machine-learned potential, ±2 kJ/mol):

substituent	molecule	product	bond dissociation enthalpy (kJ/mol)
4-cyanophenyl	N#Cc1ccc(C(O)CC(=O)CCN)cc1	N#Cc1ccc([C](O)CC(=O)CCN)cc1 + [H]	344.3
methylthio	CSC(O)CC(=O)CCN	CS[C](O)CC(=O)CCN + [H]	386.0
cyclobutyl	NCCC(=O)CC(O)C1CCC1	NCCC(=O)C[C](O)C1CCC1 + [H]	389.2
benzyl	NCCC(=O)CC(O)Cc1ccccc1	NCCC(=O)C[C](O)Cc1ccccc1 + [H]	389.7
H	NCCC(=O)CCO	NCCC(=O)C[CH]O + [H]	396.4
trifluoromethoxy	NCCC(=O)CC(O)OC(F)(F)F	NCCC(=O)C[C](O)OC(F)(F)F + [H]	416.3

substituent	molecule	product	bond dissociation enthalpy (kJ/mol)
dimethylphosphoryl	CP(C)(=O)c1cccc(CC(=O)O)c1	CP(C)(=O)c1[c]ccc(CC(=O)O)c1 + [H]	467.6
chloromethyl	O=C(O)Cc1cccc(CCl)c1	O=C(O)Cc1cc[c]c(CCl)c1 + [H]	474.5
phosphono	O=C(O)Cc1cccc(P(=O)(O)O)c1	O=C(O)Cc1cc[c]c(P(=O)(O)O)c1 + [H]	475.0
dimethoxyphosphoryl	COP(=O)(OC)c1cccc(CC(=O)O)c1	COP(=O)(OC)c1[c]ccc(CC(=O)O)c1 + [H]	475.7
ethynyl	C#Cc1cccc(CC(=O)O)c1	C#Cc1[c]ccc(CC(=O)O)c1 + [H]	478.1
trifluoromethyl	O=C(O)Cc1cccc(C(F)(F)F)c1	O=C(O)Cc1cc[c]c(C(F)(F)F)c1 + [H]	478.9
hydroperoxy	O=C(O)Cc1cccc(OO)c1	O=C(O)Cc1cc[c]c(OO)c1 + [H]	481.1
azido	[N-]=[N+]=Nc1cccc(CC(=O)O)c1	[N-]=[N+]=Nc1[c]ccc(CC(=O)O)c1 + [H]	482.1